**Computed effects of one substituent (isolated molecules, 298.15 K, machine-learned potential, ±0.03 eV)**

Bond dissociation enthalpy:

substituent	molecule	product	bond dissociation enthalpy (eV)
trifluoromethoxy	CN(C)CC(=O)CC(O)OC(F)(F)F	CN(C)CC(=O)CC([O])OC(F)(F)F + [H]	4.646
methylthio	CSC(O)CC(=O)CN(C)C	CSC([O])CC(=O)CN(C)C + [H]	4.591
hydroxy	CN(C)CC(=O)CC(O)O	CN(C)CC(=O)CC([O])O + [H]	4.643
methyl	CC(O)CC(=O)CN(C)C	CC([O])CC(=O)CN(C)C + [H]	4.687
4-chlorophenyl	CN(C)CC(=O)CC(O)c1ccc(Cl)cc1	CN(C)CC(=O)CC([O])c1ccc(Cl)cc1 + [H]	4.709
H	CN(C)CC(=O)CCO	CN(C)CC(=O)CC[O] + [H]	4.662
aminomethyl	CN(C)CC(=O)CC(O)CN	CN(C)CC(=O)CC([O])CN + [H]	4.676

substituent	molecule	product	bond dissociation enthalpy (eV)
mercapto	COCC(=O)Nc1cccc(S)c1	COCC(=O)Nc1cc[c]c(S)c1 + [H]	4.944
H	COCC(=O)Nc1ccccc1	COCC(=O)Nc1cc[c]cc1 + [H]	4.917
methyl	COCC(=O)Nc1cccc(C)c1	COCC(=O)Nc1cc[c]c(C)c1 + [H]	4.912
methoxycarbonyl	COCC(=O)Nc1cccc(C(=O)OC)c1	COCC(=O)Nc1cc[c]c(C(=O)OC)c1 + [H]	4.960
carbamoyl	COCC(=O)Nc1cccc(C(N)=O)c1	COCC(=O)Nc1cc[c]c(C(N)=O)c1 + [H]	4.849
methylsulfonyl	COCC(=O)Nc1cccc(S(C)(=O)=O)c1	COCC(=O)Nc1cc[c]c(S(C)(=O)=O)c1 + [H]	4.988
cyclopropyl	COCC(=O)Nc1cccc(C2CC2)c1	COCC(=O)Nc1cc[c]c(C2CC2)c1 + [H]	4.890
cyano	COCC(=O)Nc1cccc(C#N)c1	COCC(=O)Nc1cc[c]c(C#N)c1 + [H]	4.997
isopropyl	COCC(=O)Nc1cccc(C(C)C)c1	COCC(=O)Nc1cc[c]c(C(C)C)c1 + [H]	4.900
aminomethyl	COCC(=O)Nc1cccc(CN)c1	COCC(=O)Nc1cc[c]c(CN)c1 + [H]	4.909
trifluoromethyl	COCC(=O)Nc1cccc(C(F)(F)F)c1	COCC(=O)Nc1cc[c]c(C(F)(F)F)c1 + [H]	4.981
hydroxymethyl	COCC(=O)Nc1cccc(CO)c1	COCC(=O)Nc1cc[c]c(CO)c1 + [H]	4.916
vinyl	C=Cc1cccc(NC(=O)COC)c1	C=Cc1[c]ccc(NC(=O)COC)c1 + [H]	4.904
carboxy	COCC(=O)Nc1cccc(C(=O)O)c1	COCC(=O)Nc1cc[c]c(C(=O)O)c1 + [H]	4.968
phenyl	COCC(=O)Nc1cccc(-c2ccccc2)c1	COCC(=O)Nc1cc[c]c(-c2ccccc2)c1 + [H]	4.906
chloro	COCC(=O)Nc1cccc(Cl)c1	COCC(=O)Nc1cc[c]c(Cl)c1 + [H]	4.993
amino	COCC(=O)Nc1cccc(N)c1	COCC(=O)Nc1cc[c]c(N)c1 + [H]	4.940
bromo	COCC(=O)Nc1cccc(Br)c1	COCC(=O)Nc1cc[c]c(Br)c1 + [H]	4.975
acetamido	COCC(=O)Nc1cccc(NC(C)=O)c1	COCC(=O)Nc1cc[c]c(NC(C)=O)c1 + [H]	4.939
nitro	COCC(=O)Nc1cccc([N+](=O)[O-])c1	COCC(=O)Nc1cc[c]c([N+](=O)[O-])c1 + [H]	5.040

Proton affinity:

substituent	molecule	product	proton affinity (eV)
acetyl	CC(=O)COC(=O)c1cccc(CO)c1	CC(=O)COC(=[OH+])c1cccc(CO)c1	9.147
vinyl	C=CCOC(=O)c1cccc(CO)c1	C=CCOC(=[OH+])c1cccc(CO)c1	9.037
formyl	O=CCOC(=O)c1cccc(CO)c1	O=CCOC(=[OH+])c1cccc(CO)c1	8.931
hydroxy	O=C(OCO)c1cccc(CO)c1	OCOC(=[OH+])c1cccc(CO)c1	8.903
methoxycarbonyl	COC(=O)COC(=O)c1cccc(CO)c1	COC(=O)COC(=[OH+])c1cccc(CO)c1	8.994
mercapto	O=C(OCS)c1cccc(CO)c1	OCc1cccc(C(=[OH+])OCS)c1	8.872
chloro	O=C(OCCl)c1cccc(CO)c1	OCc1cccc(C(=[OH+])OCCl)c1	8.714
phenyl	O=C(OCc1ccccc1)c1cccc(CO)c1	OCc1cccc(C(=[OH+])OCc2ccccc2)c1	9.104
H	COC(=O)c1cccc(CO)c1	COC(=[OH+])c1cccc(CO)c1	8.946
methylsulfonyl	CS(=O)(=O)COC(=O)c1cccc(CO)c1	CS(=O)(=O)COC(=[OH+])c1cccc(CO)c1	8.935
cyclopropyl	O=C(OCC1CC1)c1cccc(CO)c1	OCc1cccc(C(=[OH+])OCC2CC2)c1	9.101
bromo	O=C(OCBr)c1cccc(CO)c1	OCc1cccc(C(=[OH+])OCBr)c1	8.793
ethyl	CCCOC(=O)c1cccc(CO)c1	CCCOC(=[OH+])c1cccc(CO)c1	9.071
isopropyl	CC(C)COC(=O)c1cccc(CO)c1	CC(C)COC(=[OH+])c1cccc(CO)c1	9.091
acetoxy	CC(=O)OCOC(=O)c1cccc(CO)c1	CC(=O)OCOC(=[OH+])c1cccc(CO)c1	9.233
fluoro	O=C(OCF)c1cccc(CO)c1	OCc1cccc(C(=[OH+])OCF)c1	8.699
aminomethyl	NCCOC(=O)c1cccc(CO)c1	NCCOC(=[OH+])c1cccc(CO)c1	9.174
methoxy	COCOC(=O)c1cccc(CO)c1	COCOC(=[OH+])c1cccc(CO)c1	9.055
trifluoromethyl	O=C(OCC(F)(F)F)c1cccc(CO)c1	OCc1cccc(C(=[OH+])OCC(F)(F)F)c1	8.627
nitro	O=C(OC[N+](=O)[O-])c1cccc(CO)c1	O=[N+]([O-])COC(=[OH+])c1cccc(CO)c1	8.492